Computed geometry (gas phase, Å, at the energy minimum)

31
C12H14N2O3
C 1.9814 -1.3498 -1.4467
H 0.0447 3.2909 3.3555
H 2.1260 -3.0780 -2.7673
H -2.6815 2.7132 -0.7273
C 0.5116 -1.0355 -1.1935
C -1.4963 4.1342 2.1208
C -0.9501 0.7506 -0.4354
O -0.4284 -1.6731 1.7342
C 2.0212 -2.8659 -1.7052
C -0.5395 3.1823 2.4529
C -0.0250 -2.2894 -0.4677
H -1.6471 4.9932 2.7591
N 0.3745 -2.1866 0.9707
H -1.1086 -2.3254 -0.4605
H -0.0418 -0.9951 -2.1328
H 2.8660 -3.3192 -1.1947
C -0.3417 2.0785 1.6308
C -2.2692 3.9738 0.9740
O -1.8730 0.3126 -1.1024
C -2.0810 2.8670 0.1576
N 0.2977 0.2039 -0.5018
H 1.0269 0.5628 0.0881
H 0.0450 -3.7544 -1.9967
H -3.0204 4.7083 0.7210
H 2.5611 -1.1075 -0.5551
H 2.3750 -0.7627 -2.2735
C -1.1051 1.9236 0.4743
H 0.3738 1.3215 1.9239
H 0.8201 -4.2853 -0.5122
C 0.6827 -3.4343 -1.1737
O 1.5010 -2.5540 1.2837

Structure: O=C(N[C@H]1CCC[C@H]1[N+](=O)[O-])c1ccccc1

31
C12H14N2O3
H 2.4579 -0.3305 -2.1550
C -0.9660 1.0350 4.7314
H 0.2749 -0.1493 -4.2751
H -2.9420 1.4022 3.9765
H -1.2437 1.2033 5.7622
C 1.6723 -0.7848 -2.7579
N -0.7645 0.0227 -0.2241
C -1.5679 0.9241 2.4024
H -1.6410 -0.3084 0.1353
H 1.5647 1.0212 -3.9979
C -0.2510 0.6016 2.0745
O -0.7147 -3.2099 -1.5145
H 1.0695 -1.6778 -0.8389
H 2.1090 -1.5435 -3.4007
C -1.9230 1.1416 3.7287
H 1.7267 0.2809 2.8046
H 0.6733 1.5614 -1.7736
C 0.3504 0.7213 4.4062
C 0.7084 0.5117 3.0816
H -2.3144 1.0425 1.6286
C 0.9075 0.3047 -3.5106
C -0.4427 -0.2719 -1.6035
H -1.3643 -0.6418 -2.0524
H 1.0960 0.6443 5.1843
O 1.3727 0.4822 0.3380
N -0.0388 -2.5874 -2.3227
C 0.0552 0.9339 -2.4130
C 0.2010 0.3686 0.6697
C 0.6547 -1.3639 -1.7893
O 0.0576 -2.8602 -3.5081
H -0.7780 1.5262 -2.7866

Structure: O=C(N[C@H]1CCC[C@@H]1[N+](=O)[O-])c1ccccc1